**Vibrations, calculated (gas phase, harmonic)**

O=C(NNC1CCCC1)[C@@H]1CCCC[C@H]2NSC[C@H]21, C14H25N3OS

Frequencies (harmonic, cm-1): 9, 31, 37, 44, 53, 69, 87, 123, 139, 158, 170, 231, 243, 271, 290, 308, 329, 353, 376, 404, 440, 472, 483, 496, 542, 563, 647, 665, 687, 713, 745, 760, 764, 794, 810, 820, 835, 861, 868, 878, 894, 904, 915, 926, 930, 956, 972, 985, 1010, 1016, 1031, 1032, 1040, 1071, 1075, 1092, 1108, 1114, 1124, 1136, 1140, 1164, 1198, 1204, 1212, 1214, 1240, 1245, 1252, 1264, 1265, 1292, 1311, 1314, 1322, 1324, 1327, 1336, 1348, 1354, 1358, 1364, 1368, 1379, 1390, 1393, 1401, 1410, 1443, 1484, 1490, 1490, 1493, 1495, 1496, 1499, 1502, 1505, 1522, 1554, 1736, 3011, 3014, 3019, 3034, 3035, 3036, 3042, 3049, 3055, 3057, 3057, 3065, 3067, 3073, 3075, 3081, 3091, 3092, 3097, 3108, 3111, 3126, 3474, 3484, 3644
Zero-point energy: 10.662 eV
Entropy at 298.15 K (vibrations below 60 cm^-1 counted as 60): 589.3 J/(mol K)
Rotational constants (GHz): 0.621, 0.169, 0.147

C#CC[C@@H](O)C(C)C, C7H12O

Frequencies (harmonic, cm-1): 76, 79, 122, 204, 232, 257, 331, 345, 363, 391, 401, 433, 501, 569, 644, 660, 839, 887, 935, 951, 959, 979, 1054, 1102, 1142, 1167, 1203, 1246, 1285, 1302, 1350, 1359, 1383, 1406, 1422, 1448, 1472, 1496, 1501, 1514, 1524, 2172, 2979, 3027, 3031, 3035, 3050, 3100, 3106, 3108, 3121, 3145, 3462, 3799
Zero-point energy: 4.753 eV
Entropy at 298.15 K (vibrations below 60 cm^-1 counted as 60): 397.1 J/(mol K)
Rotational constants (GHz): 4.117, 1.158, 0.958

O=[N+]([O-])c1ccc(C/C=C/c2ccco2)cc1, C13H11NO3

Frequencies (harmonic, cm-1): 21, 31, 36, 56, 98, 107, 140, 167, 230, 278, 331, 348, 351, 418, 435, 443, 528, 556, 605, 641, 645, 663, 710, 746, 764, 781, 788, 824, 828, 852, 870, 879, 888, 899, 948, 959, 985, 993, 996, 1007, 1032, 1036, 1105, 1119, 1134, 1187, 1197, 1200, 1224, 1234, 1290, 1300, 1332, 1334, 1348, 1373, 1387, 1428, 1447, 1486, 1532, 1537, 1585, 1609, 1651, 1656, 1714, 3026, 3061, 3167, 3177, 3186, 3187, 3234, 3235, 3258, 3269, 3292
Zero-point energy: 5.853 eV
Entropy at 298.15 K (vibrations below 60 cm^-1 counted as 60): 509.2 J/(mol K)
Rotational constants (GHz): 1.035, 0.187, 0.172